## Computed isomers of C18H29NO4S (gas phase, 298.15 K, from a machine-learned potential, ±1.4 kJ/mol)

isomer: relative enthalpy (kJ/mol)
O=S(=O)(N[C@H]1CCC[C@H](OCC2CC2)C1)[C@]12CCO[C@]13C[C@@H]3CC2: 0.0
O=S(=O)(N[C@H]1CCC[C@H](OCC2CC2)C1)[C@@]12CCO[C@]13C[C@@H]3CC2: 45.4
O=S(=O)(N[C@H]1CCC[C@H](OCC2CC2)C1)[C@]12CCO[C@@]13C[C@H]3CC2: 51.6